# Computed deprotonation enthalpies (gas phase, 298.15 K, machine-learned potential, ±0.02 eV)

## C#CCC(COC(F)(F)F)=NO

ion formed,atom,deprotonation enthalpy (eV)
C#CCC(COC(F)(F)F)=N[O-],O,14.961
[C-]#CCC(COC(F)(F)F)=NO,C,16.057

## O=[N+]([O-])c1cccc2cc(Br)[nH]c12

ion formed,atom,deprotonation enthalpy (eV)
O=[N+]([O-])c1cccc2cc(Br)[n-]c12,N,14.506